# Calculated conformers (isolated molecules, atoms numbered as in the SMILES, hydrogens last, ±0.4 kJ/mol)

## CC(=O)C[C@H]1CCC=C1c1ccncc1

conformer: shape | relative energy (kJ/mol)
- 1: C1-C2-C4-C5 -171°; C2-C4-C5-C6 74°; C8-C9-C10-C11 -167° | 0.0
- 2: C1-C2-C4-C5 -170°; C2-C4-C5-C6 67°; C8-C9-C10-C11 -144° | 0.8
- 3: C1-C2-C4-C5 -105°; C2-C4-C5-C6 -61°; C8-C9-C10-C11 -163° | 2.4
- 4: C1-C2-C4-C5 84°; C2-C4-C5-C6 70°; C8-C9-C10-C11 12° | 3.9

## CC(=O)C[C@H](Cl)CC[S@@](C)=O

- 1: C1-C2-C4-C5 -171°; C2-C4-C5-Cl6 -158°; C4-C5-C7-C8 -72°; C5-C7-C8-S9 105°; C7-C8-S9-C10 -162° | 0.0
- 2: C1-C2-C4-C5 139°; C2-C4-C5-Cl6 -67°; C4-C5-C7-C8 -177°; C5-C7-C8-S9 175°; C7-C8-S9-C10 -173° | 5.4
- 3: C1-C2-C4-C5 -113°; C2-C4-C5-Cl6 65°; C4-C5-C7-C8 -54°; C5-C7-C8-S9 -56°; C7-C8-S9-C10 -55° | 6.5
- 4: C1-C2-C4-C5 -177°; C2-C4-C5-Cl6 -166°; C4-C5-C7-C8 -175°; C5-C7-C8-S9 56°; C7-C8-S9-C10 62° | 6.6
- 5: C1-C2-C4-C5 -173°; C2-C4-C5-Cl6 -167°; C4-C5-C7-C8 -176°; C5-C7-C8-S9 175°; C7-C8-S9-C10 -73° | 7.9